**Computed bonds broken and formed (gas phase, 298.15 K, bond dissociation enthalpies in kcal/mol, ±0.5 kcal/mol)**

CSN=CC=CC1CO1 + water (O) → ON=CC=CC1CO1 + methanethiol (CS)
Broken: N-S in CSN=CC=CC1CO1 60.0, O-H in water (O) 118.6
Formed: N-O in ON=CC=CC1CO1 63.6, S-H in methanethiol (CS) 86.1
ΔH = 178.6 - 149.7 = 28.9 kcal/mol

FC=CC=NC1CO1 + water (O) → hydroxyoxirane (OC1CO1) + N=CC=CF
Broken: C-N in FC=CC=NC1CO1 86.9, O-H in water (O) 118.6
Formed: C-O in hydroxyoxirane (OC1CO1) 105.5, N-H in N=CC=CF 91.4
ΔH = 205.5 - 196.9 = 8.6 kcal/mol